**Conformers (calculated, gas phase, atoms numbered as in the SMILES, hydrogens last, ±0.4 kJ/mol)**

CSc1ccccc1/N=C\c1cnc(C#Cc2nnno2)cn1:

conformer: shape | energy above the lowest (kJ/mol)
1: C1-S2-C3-C4 0°; C7-C8-N9-C10 -109°; N9-C10-C11-C12 24° | 0.0
2: C1-S2-C3-C4 118°; C7-C8-N9-C10 113°; N9-C10-C11-C12 -27° | 0.1
3: C1-S2-C3-C4 -119°; C7-C8-N9-C10 -74°; N9-C10-C11-C12 -30° | 1.6
4: C1-S2-C3-C4 -119°; C7-C8-N9-C10 -76°; N9-C10-C11-C12 -27° | 2.7
5: C1-S2-C3-C4 114°; C7-C8-N9-C10 115°; N9-C10-C11-C12 154° | 6.1

O=Cc1nnc(Br)s1:

conformer: shape; energy above the lowest (kJ/mol)
1: O1-C2-C3-N4 180°; 0.0
2: O1-C2-C3-N4 -1°; 22.9

CC(=O)O[C@H](C(N)=O)c1ccccc1:

conformer: shape | energy above the lowest (kJ/mol)
1: C1-C2-O4-C5 -176°; C2-O4-C5-C6 -154°; O4-C5-C6-N7 -10°; C5-C6-N7-H19 9°; O4-C5-C9-C10 -108° | 0.0
2: C1-C2-O4-C5 172°; C2-O4-C5-C6 -68°; O4-C5-C6-N7 164°; C5-C6-N7-H19 173°; O4-C5-C9-C10 -122° | 0.9
3: C1-C2-O4-C5 -179°; C2-O4-C5-C6 -84°; O4-C5-C6-N7 -20°; C5-C6-N7-H19 -5°; O4-C5-C9-C10 -169° | 2.0
4: C1-C2-O4-C5 -179°; C2-O4-C5-C6 -83°; O4-C5-C6-N7 -22°; C5-C6-N7-H19 -178°; O4-C5-C9-C10 -55° | 5.8
5: C1-C2-O4-C5 180°; C2-O4-C5-C6 -144°; O4-C5-C6-N7 -162°; C5-C6-N7-H19 19°; O4-C5-C9-C10 56° | 5.9